Geometry, computed (isolated molecules, Å, at the energy minimum):

**O=C1OC[C@H](Br)[C@@H]1C1CCC1, C8H11BrO2**

22
O=C1OC[C@H](Br)[C@@H]1C1CCC1
O -2.2106 0.4115 1.5772
C -1.3404 1.0733 1.0985
O -1.3521 2.4335 1.1280
C -0.1838 2.9471 0.4804
C 0.3114 1.8249 -0.4183
Br -0.6141 1.8896 -2.1349
C -0.0783 0.5999 0.3951
C -0.2174 -0.7322 -0.2971
C -0.3004 -2.0081 0.5689
C 0.5549 -2.7236 -0.5004
C 1.0276 -1.3341 -0.9839
H 0.5694 3.1767 1.2379
H -0.4597 3.8503 -0.0529
H 1.3669 1.8916 -0.6559
H 0.6833 0.5085 1.1822
H -1.0540 -0.7014 -0.9946
H -1.2884 -2.3951 0.7981
H 0.2562 -1.8818 1.4986
H 1.3118 -3.4262 -0.1614
H -0.0712 -3.2074 -1.2478
H 1.1489 -1.1654 -2.0515
H 1.9402 -1.0317 -0.4661

Rotational constants (GHz): 1.033, 0.670, 0.470

**CC(=O)COc1cccc(CO)c1, C10H12O3**

25
CC(=O)COc1cccc(CO)c1
C -2.4365 1.3052 1.2521
C -1.7686 0.2853 2.1286
O -2.3295 -0.7020 2.5468
C -0.3258 0.5546 2.5400
O 0.3848 1.3713 1.6345
C 0.7494 0.8050 0.4452
C 1.4488 1.6382 -0.4272
C 1.8472 1.1526 -1.6612
C 1.5606 -0.1582 -2.0379
C 0.8620 -0.9856 -1.1686
C 0.5651 -2.4185 -1.5369
O 0.3597 -2.6130 -2.9240
C 0.4479 -0.5022 0.0759
H -2.2932 2.3051 1.6605
H -1.9727 1.2973 0.2652
H -3.4927 1.0719 1.1676
H 0.1780 -0.3953 2.7212
H -0.3542 1.1127 3.4760
H 1.6635 2.6512 -0.1197
H 2.3897 1.7998 -2.3359
H 1.8735 -0.5383 -2.9994
H -0.2916 -2.7735 -0.9571
H 1.4163 -3.0490 -1.2814
H -0.3730 -2.0555 -3.1943
H -0.1088 -1.1592 0.7302

Rotational constants (GHz): 1.177, 0.518, 0.405

**C#CCNC(=S)NCc1ccccc1, C11H12N2S**

26
C#CCNC(=S)NCc1ccccc1
C 1.9712 -3.3889 0.0370
C 1.0916 -2.9801 0.7507
C 0.0302 -2.4601 1.6092
N -0.6712 -1.3936 0.9149
C -1.7077 -0.7468 1.4901
S -2.3495 -1.1807 2.9661
N -2.2137 0.2929 0.7794
C -1.8774 0.5992 -0.5946
C -0.4850 1.1670 -0.7769
C 0.0845 1.9956 0.1884
C 1.3541 2.5260 -0.0048
C 2.0675 2.2327 -1.1631
C 1.5080 1.4011 -2.1256
C 0.2379 0.8677 -1.9296
H 2.7482 -3.7590 -0.5845
H 0.4468 -2.0966 2.5506
H -0.6803 -3.2457 1.8620
H -0.1703 -0.9476 0.1624
H -3.0355 0.6977 1.1896
H -1.9861 -0.2915 -1.2206
H -2.6129 1.3245 -0.9410
H -0.4634 2.2078 1.0966
H 1.7891 3.1641 0.7513
H 3.0563 2.6431 -1.3094
H 2.0603 1.1605 -3.0229
H -0.1926 0.2107 -2.6752

Rotational constants (GHz): 0.780, 0.430, 0.323

**C=C[C@H](C=O)C[C@H](C=C)CN, C9H15NO**

26
C=C[C@H](C=O)C[C@H](C=C)CN
C -1.9251 1.5136 1.8961
C -1.9019 1.0717 0.6396
C -0.7677 1.2949 -0.3206
C -1.2128 2.3058 -1.3578
O -1.2195 2.1095 -2.5478
C -0.2761 0.0037 -0.9625
C 0.3532 -0.9615 0.0435
C 1.5831 -0.3677 0.6605
C 1.7498 -0.1557 1.9659
C 0.6503 -2.3232 -0.6109
N 1.5935 -2.3426 -1.7200
H -2.7759 1.3360 2.5379
H -1.0876 2.0569 2.3141
H -2.7517 0.5199 0.2493
H 0.0469 1.7746 0.2346
H -1.5517 3.2722 -0.9428
H -1.1148 -0.4852 -1.4654
H 0.4438 0.2563 -1.7435
H -0.3667 -1.1493 0.8462
H 2.3822 -0.0908 -0.0220
H 0.9712 -0.4055 2.6756
H 2.6637 0.2680 2.3574
H 1.0260 -3.0009 0.1564
H -0.2919 -2.7411 -0.9707
H 1.2786 -1.7556 -2.4800
H 2.5011 -2.0039 -1.4330

Rotational constants (GHz): 1.262, 0.744, 0.555

**Cc1ccc([C@](N)(C#N)CC(F)F)cc1, C11H12F2N2**

27
Cc1ccc([C@](N)(C#N)CC(F)F)cc1
C -1.8089 2.5243 -3.0397
C -1.2186 1.7413 -1.9018
C -1.9254 0.6969 -1.3061
C -1.3768 -0.0439 -0.2671
C -0.0977 0.2488 0.2035
C 0.5036 -0.6201 1.3031
N -0.5311 -0.9596 2.2715
C 1.6369 0.0989 1.9421
N 2.5251 0.6151 2.4751
C 1.0540 -1.9100 0.6624
C 1.9234 -2.7558 1.5578
F 1.2203 -3.2030 2.6395
F 2.3267 -3.8535 0.8708
C 0.6164 1.2889 -0.3836
C 0.0580 2.0252 -1.4228
H -1.5661 2.0588 -3.9955
H -1.4202 3.5407 -3.0587
H -2.8933 2.5731 -2.9616
H -2.9229 0.4628 -1.6551
H -1.9421 -0.8411 0.1934
H -0.1630 -1.5577 2.9986
H -0.8926 -0.1175 2.7007
H 1.6534 -1.6431 -0.2073
H 0.2042 -2.5061 0.3320
H 2.8076 -2.2429 1.9330
H 1.6055 1.5412 -0.0250
H 0.6234 2.8383 -1.8590

Rotational constants (GHz): 1.214, 0.306, 0.288

**N#Cc1ccc(CC[C@H](F)Br)cc1, C10H9BrFN**

22
N#Cc1ccc(CC[C@H](F)Br)cc1
N 4.6713 1.9868 -1.1202
C 3.6167 1.5192 -1.0190
C 2.3117 0.9377 -0.8930
C 1.1803 1.7533 -0.9008
C -0.0795 1.1822 -0.7769
C -0.2307 -0.1978 -0.6452
C -1.5932 -0.8133 -0.4709
C -1.8378 -1.3028 0.9573
C -1.6952 -0.2262 2.0012
F -1.8476 -0.7689 3.2421
Br -3.0407 1.1648 1.7841
C 0.9116 -1.0017 -0.6427
C 2.1757 -0.4464 -0.7643
H 1.2915 2.8228 -1.0030
H -0.9567 1.8152 -0.7777
H -1.6986 -1.6654 -1.1433
H -2.3612 -0.0898 -0.7421
H -2.8319 -1.7403 1.0452
H -1.1092 -2.0752 1.2167
H -0.7422 0.2937 1.9661
H 0.8100 -2.0754 -0.5492
H 3.0557 -1.0728 -0.7644

Rotational constants (GHz): 1.218, 0.259, 0.243